Distorted molecules, calculated positions (Å) and forces (eV/Å, ±0.009). Atoms in the order of the SMILES, hydrogens last

## CC(C)/C=C/C=C=O

Energy above the relaxed shape: 1.152 eV

atom,x (Å),y (Å),z (Å),Fx (eV/Å),Fy (eV/Å),Fz (eV/Å)
C1,-1.773,0.365,1.168,-0.305,0.851,4.218
C2,-0.496,-0.303,0.960,3.435,0.333,-1.487
C3,0.509,-0.196,2.125,-1.911,-3.188,1.468
C4,0.312,0.328,-0.249,-2.799,0.729,4.230
C5,0.483,-0.312,-1.332,1.756,-1.226,-5.307
C6,1.125,0.346,-2.581,-1.451,-1.913,2.845
C7,1.428,-0.391,-3.589,1.556,-3.494,-5.489
O8,1.698,-1.074,-4.573,-1.165,2.658,3.977
H9,-2.481,0.274,0.444,-1.596,-0.218,-2.508
H10,-1.606,1.407,1.406,-0.116,0.478,-0.159
H11,-2.306,-0.027,2.095,0.780,0.234,-0.836
H12,-0.700,-1.330,0.708,0.297,-0.585,-0.036
H13,1.466,-0.700,1.900,-0.640,0.036,0.177
H14,-0.001,-0.647,3.081,1.196,0.507,-1.587
H15,0.721,0.778,2.396,0.353,2.232,0.232
H16,0.523,1.373,-0.155,0.256,0.448,0.062
H17,0.254,-1.373,-1.457,-0.142,0.347,0.123
H18,1.514,1.303,-2.538,0.496,1.770,0.079

Bond to hydrogen, length, relaxed length, force on H away from its neighbour:
C1–H9 1.017 1.089 2.917
C1–H10 1.082 1.091 0.408
C1–H11 1.139 1.090 -1.126
C2–H12 1.077 1.094 0.510
C3–H13 1.105 1.089 -0.607
C3–H14 1.174 1.090 -2.007
C3–H15 1.033 1.091 2.238
C4–H16 1.070 1.087 0.493
C5–H17 1.093 1.084 -0.321
C6–H18 1.034 1.081 1.828

## C/N=C(/CC(C)C)C1CCC1

Energy above the relaxed shape: 0.159 eV

atom,x (Å),y (Å),z (Å),Fx (eV/Å),Fy (eV/Å),Fz (eV/Å)
C1,-1.545,-1.396,2.273,-0.019,-0.029,0.021
N2,-1.212,-1.521,0.863,0.027,0.021,-0.016
C3,-0.659,-0.534,0.271,-0.037,-0.028,0.007
C4,-0.284,-0.711,-1.174,0.004,0.002,-0.007
C5,1.234,-0.748,-1.394,0.004,-0.011,-0.017
C6,1.546,-0.717,-2.885,-0.006,0.017,0.004
C7,1.850,-1.979,-0.739,-0.007,-0.006,0.005
C8,-0.343,0.785,0.938,0.011,-0.044,0.085
C9,0.060,2.033,0.112,-0.065,-0.004,0.035
C10,-0.763,2.895,1.093,0.019,0.008,0.055
C11,-1.517,1.621,1.520,-0.447,-0.254,2.341
H12,-1.627,-2.393,2.699,0.004,0.007,-0.010
H13,-2.513,-0.905,2.389,0.015,-0.005,-0.002
H14,-0.808,-0.831,2.851,-0.004,0.014,-0.002
H15,-0.724,-1.648,-1.518,-0.001,0.003,0.001
H16,-0.709,0.099,-1.772,0.002,-0.004,0.002
H17,1.673,0.142,-0.936,0.007,0.014,0.006
H18,2.620,-0.760,-3.062,0.008,0.003,-0.001
H19,1.160,0.190,-3.351,0.000,-0.008,0.001
H20,1.090,-1.572,-3.386,-0.005,-0.014,-0.001
H21,2.933,-1.982,-0.863,0.000,0.002,0.003
H22,1.623,-2.025,0.325,0.007,0.004,-0.005
H23,1.454,-2.887,-1.198,-0.003,0.000,0.000
H24,0.401,0.619,1.724,-0.006,0.005,-0.015
H25,-0.398,2.022,-0.875,-0.002,0.003,-0.007
H26,1.120,2.251,0.010,0.013,0.001,0.001
H27,-0.142,3.275,1.903,0.002,-0.001,-0.006
H28,-1.346,3.713,0.677,-0.016,0.009,0.004
H29,-1.777,1.484,2.679,0.537,0.301,-2.568
H30,-2.422,1.470,0.932,-0.036,-0.006,0.086

Bond to hydrogen, length, relaxed length, force on H away from its neighbour:
C1–H12 1.087 1.087 -0.011
C1–H13 1.092 1.092 -0.016
C1–H14 1.094 1.094 0.003
C4–H15 1.091 1.091 -0.002
C4–H16 1.093 1.093 -0.005
C5–H17 1.093 1.093 0.017
C6–H18 1.089 1.089 0.008
C6–H19 1.090 1.090 -0.007
C6–H20 1.091 1.091 0.014
C7–H21 1.090 1.090 0.000
C7–H22 1.089 1.089 -0.007
C7–H23 1.092 1.092 0.001
C8–H24 1.095 1.095 -0.016
C9–H25 1.088 1.088 0.007
C9–H26 1.087 1.087 0.013
C10–H27 1.089 1.089 -0.004
C10–H28 1.087 1.087 0.014
C11–H29 1.196 1.088 -2.640
C11–H30 1.090 1.090 -0.016

## CC(=O)c1ccnc(-c2ccccc2)n1

Energy above the relaxed shape: 4.973 eV

atom,x (Å),y (Å),z (Å),Fx (eV/Å),Fy (eV/Å),Fz (eV/Å)
C1,-1.031,3.479,0.440,-2.665,-3.022,0.804
C2,-0.535,2.803,1.745,-0.894,8.228,1.405
O3,-0.416,3.717,2.746,-0.265,-5.510,-3.868
C4,-0.113,1.447,1.706,2.190,-1.884,0.096
C5,0.516,0.966,2.844,-0.666,-2.093,2.019
C6,0.887,-0.425,2.866,0.463,1.198,-1.649
N7,0.903,-1.068,1.726,-0.128,-1.104,-0.236
C8,0.420,-0.439,0.641,0.022,-3.949,-3.892
C9,0.225,-1.224,-0.809,0.893,4.032,7.814
C10,-0.406,-0.638,-1.812,-0.946,2.387,-5.163
C11,-0.469,-1.328,-3.025,3.087,-4.560,6.934
C12,-0.062,-2.759,-3.050,-1.189,3.619,-6.635
C13,0.600,-3.243,-2.054,-0.177,-0.766,6.808
C14,0.520,-2.450,-0.699,2.711,-7.737,-5.339
N15,-0.076,0.694,0.481,-1.885,5.833,3.552
H16,-1.339,4.482,0.563,-0.111,0.831,0.489
H17,-0.368,3.374,-0.341,2.090,-0.033,-1.449
H18,-1.901,2.877,-0.042,0.984,0.853,1.167
H19,0.543,1.392,3.864,-0.223,0.709,-1.155
H20,1.279,-1.005,3.697,-0.199,0.562,0.276
H21,-0.676,0.439,-1.813,0.079,-1.032,0.293
H22,-0.986,-0.949,-3.712,-3.733,2.923,-5.935
H23,-0.049,-3.222,-4.144,-0.274,0.607,2.598
H24,0.840,-4.287,-1.952,0.517,-0.139,-0.272
H25,0.976,-2.991,0.076,0.318,0.048,1.338

Bond to hydrogen, length, relaxed length, force on H away from its neighbour:
C1–H16 1.056 1.084 0.878
C1–H17 1.030 1.088 2.448
C1–H18 1.163 1.090 -1.662
C5–H19 1.106 1.077 -0.798
C6–H20 1.087 1.082 -0.161
C10–H21 1.110 1.079 -1.020
C11–H22 0.940 1.080 7.572
C12–H23 1.188 1.081 -2.632
C13–H24 1.076 1.080 0.224
C14–H25 1.049 1.079 1.102

## C#C/C=C(\CF)C1CC1

Energy above the relaxed shape: 0.314 eV

atom,x (Å),y (Å),z (Å),Fx (eV/Å),Fy (eV/Å),Fz (eV/Å)
C1,-0.749,-2.559,2.582,-0.110,-0.451,0.493
C2,-0.387,-1.965,1.589,-0.187,-0.151,0.447
C3,0.058,-1.262,0.430,-0.173,-0.261,0.661
C4,-0.449,-0.089,0.035,2.645,-0.654,-2.402
C5,-1.528,0.547,0.694,-3.967,-0.233,0.574
F6,-1.262,1.836,0.988,0.532,1.538,0.400
C7,0.116,0.618,-1.193,-0.007,-0.204,1.622
C8,1.464,0.337,-1.737,0.798,-0.581,-1.162
C9,1.261,1.606,-0.977,-0.678,-0.738,-0.522
H10,-1.047,-3.127,3.464,0.258,0.587,-0.851
H11,0.863,-1.737,-0.093,0.212,-0.066,-0.405
H12,-2.447,0.579,0.013,1.017,-0.239,0.732
H13,-1.831,0.035,1.631,0.246,0.184,-0.564
H14,-0.623,0.924,-1.892,-0.530,0.264,-0.442
H15,1.609,0.366,-2.845,-0.236,0.115,1.176
H16,2.072,-0.425,-1.265,-0.098,0.038,-0.002
H17,1.205,2.501,-1.531,0.022,0.847,-0.382
H18,1.656,1.677,0.004,0.259,0.006,0.629

Bond to hydrogen, length, relaxed length, force on H away from its neighbour:
C1–H10 1.091 1.061 -1.064
C3–H11 1.071 1.082 0.386
C5–H12 1.144 1.092 -1.259
C5–H13 1.110 1.087 -0.628
C7–H14 1.062 1.084 0.736
C8–H15 1.118 1.079 -1.193
C8–H16 1.083 1.079 -0.083
C9–H17 1.054 1.078 0.919
C9–H18 1.060 1.079 0.679

## FC[C@H]1CC[C@H]1C1CCC1

Energy above the relaxed shape: 3.384 eV

atom,x (Å),y (Å),z (Å),Fx (eV/Å),Fy (eV/Å),Fz (eV/Å)
F1,-0.860,-0.498,-2.502,-1.052,-0.642,-0.368
C2,0.440,-0.078,-2.410,0.543,-3.250,1.978
C3,1.154,-0.905,-1.171,-0.518,14.129,0.978
C4,2.400,0.067,-0.808,4.594,-3.304,-3.952
C5,1.726,0.890,0.142,1.335,-3.419,5.887
C6,0.673,-0.242,0.210,-1.539,-1.014,1.212
C7,-0.729,0.164,0.506,-2.052,0.626,-1.112
C8,-1.109,0.786,1.911,-1.645,-5.317,-1.221
C9,-2.555,-0.082,1.665,3.017,-0.789,2.726
C10,-1.875,-0.969,0.597,2.781,0.664,2.617
H11,0.894,-0.189,-3.372,0.627,-0.587,-0.474
H12,0.358,0.921,-2.237,0.297,2.961,0.943
H13,1.113,-1.789,-1.429,0.317,-8.845,-1.622
H14,3.243,-0.617,-0.453,-1.116,1.053,0.292
H15,2.950,0.621,-1.615,-0.789,-0.568,0.012
H16,1.501,1.844,-0.047,-1.629,3.314,-1.582
H17,2.339,1.036,1.157,-1.222,-0.562,-1.866
H18,0.798,-0.980,1.034,1.101,0.393,-0.433
H19,-1.055,0.912,-0.230,-0.119,-0.235,-0.111
H20,-1.181,1.810,2.075,0.194,1.585,0.258
H21,-0.573,0.162,2.648,-0.098,0.909,0.152
H22,-2.978,-0.552,2.601,0.422,0.428,-1.097
H23,-3.247,0.521,1.224,-1.945,1.717,-1.072
H24,-2.469,-1.077,-0.272,-0.186,-0.805,-0.842
H25,-1.371,-1.917,1.086,-1.318,1.557,-1.301

Bond to hydrogen, length, relaxed length, force on H away from its neighbour:
C2–H11 1.070 1.091 0.753
C2–H12 1.017 1.092 3.045
C3–H13 0.922 1.089 8.922
C4–H14 1.142 1.088 -1.364
C4–H15 1.123 1.090 -0.675
C5–H16 0.998 1.089 3.834
C5–H17 1.195 1.088 -2.281
C6–H18 1.113 1.094 -0.457
C7–H19 1.099 1.094 -0.050
C8–H20 1.040 1.088 1.589
C8–H21 1.104 1.091 -0.460
C9–H22 1.130 1.088 -1.245
C9–H23 1.018 1.089 2.803
C10–H24 1.058 1.086 0.878
C10–H25 1.180 1.090 -2.353

## C[C@H](CCN(C)C)P(=O)(O)O

Energy above the relaxed shape: 1.299 eV

atom,x (Å),y (Å),z (Å),Fx (eV/Å),Fy (eV/Å),Fz (eV/Å)
C1,-1.907,1.986,-1.275,2.184,0.455,-0.940
C2,-0.733,1.002,-0.997,-2.532,-2.342,-4.061
C3,-1.268,-0.249,-0.221,-2.282,3.322,1.295
C4,-0.416,-1.431,-0.093,-1.293,-1.451,-3.276
N5,0.758,-1.329,0.612,3.118,0.966,1.268
C6,0.575,-0.996,2.045,-2.131,-1.774,-0.783
C7,1.560,-2.530,0.405,0.745,0.442,4.654
P8,0.585,1.827,-0.323,1.168,3.307,3.763
O9,0.219,2.334,1.080,0.830,-0.922,-3.061
O10,1.017,3.042,-1.346,-0.526,-1.331,0.927
O11,1.809,0.897,-0.424,1.019,-0.973,-0.034
H12,-2.234,2.356,-0.343,-0.554,0.804,0.859
H13,-1.581,2.791,-1.999,-0.270,-0.636,1.139
H14,-2.669,1.467,-1.771,-1.253,-0.839,-0.527
H15,-0.471,0.586,-2.056,0.086,0.765,1.626
H16,-2.294,-0.479,-0.655,1.447,-0.086,0.263
H17,-1.542,0.199,0.791,0.307,-0.806,-0.873
H18,-1.022,-2.238,0.277,-0.607,-0.754,0.489
H19,-0.141,-1.764,-1.140,-0.265,0.305,0.845
H20,0.065,-0.037,2.156,0.293,-0.074,-0.069
H21,1.521,-0.993,2.523,0.708,-0.002,0.520
H22,-0.121,-1.823,2.460,1.088,1.151,-0.085
H23,1.831,-2.692,-0.561,0.213,-0.367,-2.917
H24,2.537,-2.395,0.960,-1.024,-0.138,-0.459
H25,1.073,-3.408,0.873,0.079,0.132,-0.448
H26,0.960,3.860,-0.845,-0.033,0.049,0.025
H27,1.653,-0.040,-0.036,-0.511,0.795,-0.144

Bond to hydrogen, length, relaxed length, force on H away from its neighbour:
C1–H12 1.055 1.090 1.213
C1–H13 1.131 1.087 -1.260
C1–H14 1.047 1.090 1.578
C2–H15 1.168 1.094 -1.728
C3–H16 1.138 1.094 -1.388
C3–H17 1.140 1.092 -1.165
C4–H18 1.075 1.099 1.077
C4–H19 1.133 1.093 -0.935
C6–H20 1.092 1.087 -0.209
C6–H21 1.060 1.088 0.866
C6–H22 1.158 1.096 -1.507
C7–H23 1.016 1.089 2.888
C7–H24 1.132 1.088 -1.126
C7–H25 1.108 1.097 -0.329
O10–H26 0.961 0.961 0.057
O11–H27 1.026 1.016 -0.703